Computed geometry and vibrations (gas phase, Å, at the energy minimum)

C=Cc1ccc(OC)cn1, C8H9NO:

Frequencies (harmonic, cm-1): 64, 108, 158, 183, 255, 266, 351, 405, 426, 467, 510, 582, 645, 650, 735, 788, 849, 849, 940, 949, 957, 1014, 1033, 1045, 1086, 1155, 1183, 1213, 1234, 1256, 1315, 1330, 1336, 1429, 1451, 1479, 1507, 1516, 1519, 1614, 1641, 1683, 3022, 3090, 3156, 3162, 3168, 3173, 3190, 3220, 3257
Zero-point energy: 404.4 kJ/mol
Entropy at 298.15 K (vibrations below 60 cm^-1 counted as 60): 390.3 J/(mol K)
Rotational constants (GHz): 4.754, 0.727, 0.633

19
C8H9NO
C 3.3690 1.8594 -0.2702
N 1.2711 0.2927 0.8746
C -1.0193 -0.2693 -0.6260
O -1.7950 -1.4993 1.3330
H -3.5298 -0.9141 0.3572
C -0.8846 -0.7458 0.6684
C -2.9819 -1.8173 0.6310
H -0.0492 0.8875 -2.1542
C 2.2438 1.5720 -0.9293
H 4.1402 2.4604 -0.7280
H -2.7631 -2.3959 -0.2682
H -1.8950 -0.4757 -1.2216
H 2.0974 1.9432 -1.9367
C 0.0202 0.4968 -1.1484
C 1.1483 0.7632 -0.3821
H -3.5819 -2.4140 1.3090
C 0.2868 -0.4333 1.3729
H 3.5249 1.4928 0.7338
H 0.3981 -0.8034 2.3847

c1cc2nnccc2cn1, C7H5N3:

Frequencies (harmonic, cm-1): 169, 178, 368, 369, 464, 486, 505, 555, 656, 677, 803, 810, 831, 834, 868, 948, 978, 992, 1001, 1034, 1046, 1097, 1193, 1218, 1287, 1298, 1319, 1391, 1421, 1481, 1512, 1586, 1620, 1656, 3153, 3191, 3197, 3216, 3221
Zero-point energy: 290.9 kJ/mol
Entropy at 298.15 K (vibrations below 60 cm^-1 counted as 60): 340.7 J/(mol K)
Rotational constants (GHz): 3.320, 1.286, 0.927

15
C7H5N3
C -1.9999 -0.9265 -0.9751
C -0.8026 -1.5435 -0.7390
C 2.2134 0.5992 0.9551
C 1.0406 1.2755 0.7460
C -0.0125 0.5578 0.1623
N 2.4011 -0.7093 0.6272
H -0.6323 -2.5803 -0.9876
C -1.2987 1.0846 -0.1349
H 3.0763 1.0713 1.4000
H 0.9314 2.3163 1.0187
H -1.5126 2.1226 0.0954
N -2.2584 0.3823 -0.6797
C 0.2378 -0.7891 -0.1516
H -2.8221 -1.4662 -1.4226
N 1.4388 -1.3946 0.0857

C=CC/C(=N\Cc1ccc(F)cc1)OC, C12H14FNO:

Frequencies (harmonic, cm-1): 40, 45, 53, 70, 90, 138, 146, 191, 207, 257, 277, 311, 335, 375, 400, 420, 422, 474, 504, 548, 602, 634, 650, 705, 735, 770, 828, 833, 844, 857, 926, 944, 952, 958, 981, 1020, 1021, 1035, 1044, 1100, 1116, 1141, 1175, 1184, 1219, 1226, 1242, 1257, 1263, 1309, 1317, 1322, 1327, 1340, 1370, 1446, 1456, 1476, 1480, 1490, 1508, 1516, 1551, 1643, 1659, 1691, 1724, 3018, 3052, 3056, 3068, 3130, 3134, 3141, 3168, 3172, 3175, 3197, 3213, 3215, 3236
Zero-point energy: 623.1 kJ/mol
Entropy at 298.15 K (vibrations below 60 cm^-1 counted as 60): 506.2 J/(mol K)
Rotational constants (GHz): 1.108, 0.354, 0.328

29
C12H14FNO
H -2.9325 -0.0030 -2.0362
H 2.3223 -1.4178 -2.4577
F -4.5673 0.9036 -0.2587
C 3.1967 -1.1408 -1.8733
C -0.1384 2.5219 0.0211
H 1.7451 2.4243 -0.8948
H 3.5290 -2.0109 -1.3120
C -1.4113 -0.7864 -0.7154
N 1.3431 -1.4376 -0.0517
H -1.5382 -0.6446 2.6604
H 0.6132 -1.3566 1.9374
C -3.0475 0.1170 1.3488
C -3.4082 0.2843 0.0255
H 0.1268 -2.7363 0.9778
H 2.6102 1.2456 1.1549
C 1.9112 -0.3051 -0.0937
C 0.2950 -1.6597 0.9356
C -1.8394 -0.5147 1.6286
H -0.5042 3.3136 -0.6166
C -2.6135 -0.1581 -1.0162
C 1.0931 2.0369 -0.1221
O 2.8878 -0.0637 -0.9918
H -0.8140 2.1325 0.7723
C 1.6554 0.9317 0.7283
H -3.6959 0.4793 2.1328
H 0.9705 0.7077 1.5421
H -0.7675 -1.1232 -1.5155
H 3.9876 -0.7703 -2.5164
C -1.0092 -0.9696 0.6066

CC(=O)NC=C=CCc1cccs1, C10H11NOS:

Frequencies (harmonic, cm-1): 12, 15, 17, 45, 69, 101, 138, 172, 255, 275, 314, 328, 412, 478, 494, 535, 562, 573, 610, 624, 632, 674, 708, 759, 806, 840, 869, 897, 914, 922, 981, 1001, 1029, 1058, 1060, 1097, 1111, 1168, 1198, 1213, 1256, 1271, 1305, 1330, 1395, 1406, 1431, 1479, 1480, 1485, 1498, 1565, 1581, 1758, 2033, 3046, 3059, 3095, 3135, 3146, 3149, 3207, 3209, 3225, 3255, 3650
Zero-point energy: 492.9 kJ/mol
Entropy at 298.15 K (vibrations below 60 cm^-1 counted as 60): 495.8 J/(mol K)
Rotational constants (GHz): 1.649, 0.274, 0.240

24
C10H11NOS
C -4.4581 0.5579 1.1442
H -4.0733 -0.4594 1.1387
C -3.3766 1.6036 1.0541
H -1.9510 0.1236 0.9279
O -3.6167 2.7945 1.0755
H 1.5520 -4.1981 -1.1211
H 2.0637 0.8583 1.4195
C 3.4150 -1.4070 -1.2825
C 1.9603 -3.2020 -1.1260
S 0.9597 -1.8576 -0.7687
N -2.1023 1.1161 0.9423
C -0.9935 1.9651 0.8244
H 1.3901 1.1082 -1.5802
H 3.0125 1.2216 -0.9061
C 2.2621 -0.7468 -0.9636
H 4.3531 -0.8970 -1.4447
H -5.0256 0.7253 2.0562
H 4.0365 -3.5092 -1.6168
H -1.2475 3.0149 0.8461
C 0.2350 1.5253 0.7036
C 3.2444 -2.8174 -1.3770
C 2.0455 0.7282 -0.7965
H -5.1335 0.6902 0.3022
C 1.4483 1.0616 0.5485

C=Cc1cccc(C(=O)OCC(C)(C)C)c1, C14H18O2:

Frequencies (harmonic, cm-1): 16, 32, 41, 56, 62, 128, 148, 189, 215, 231, 237, 241, 266, 268, 316, 336, 366, 410, 415, 420, 452, 462, 476, 540, 574, 651, 677, 719, 755, 776, 822, 835, 918, 926, 930, 939, 950, 954, 958, 960, 964, 1005, 1015, 1017, 1022, 1068, 1069, 1083, 1109, 1136, 1184, 1225, 1242, 1260, 1294, 1310, 1326, 1333, 1341, 1346, 1401, 1403, 1410, 1437, 1459, 1472, 1486, 1492, 1494, 1502, 1513, 1517, 1520, 1528, 1631, 1652, 1683, 1775, 3027, 3029, 3032, 3048, 3098, 3101, 3104, 3106, 3110, 3116, 3119, 3152, 3160, 3175, 3198, 3216, 3217, 3246
Zero-point energy: 757.5 kJ/mol
Entropy at 298.15 K (vibrations below 60 cm^-1 counted as 60): 542.7 J/(mol K)
Rotational constants (GHz): 0.853, 0.290, 0.228

34
C14H18O2
O -0.1862 -0.5846 -0.7542
H -3.4124 -1.3957 1.2217
C 2.9502 3.1985 -0.1820
H 0.2942 1.9082 2.7607
O 0.7034 -0.4334 -2.8095
C 1.0373 2.6639 2.9733
H 0.5943 0.9907 0.8396
H -3.3876 -2.9188 -1.4512
H 3.7923 3.2769 -2.1538
C 1.9287 3.0662 2.0630
H 1.0303 3.0946 3.9632
H -0.3477 -1.9220 1.4367
C -1.0050 -1.6639 -1.2318
H 2.4179 1.3726 -2.9943
C 3.0910 2.7779 -1.5005
C 2.0496 2.5744 0.6841
C -1.8747 -2.1583 -0.0885
H -0.3573 -2.4580 -1.6057
C 1.4301 1.0847 -1.1203
H -2.1369 -4.0965 -1.0344
H -1.6116 -1.3012 -2.0625
H -1.6220 -3.0724 1.8535
H -3.3861 -0.6253 -0.3667
C -2.7588 -1.0276 0.4303
H 2.6384 3.8380 2.3387
H 3.5425 4.0271 0.1845
C -2.7475 -3.2805 -0.6454
C 2.3311 1.7208 -1.9757
C 1.2927 1.5050 0.1971
C 0.6313 -0.0445 -1.6693
C -1.0000 -2.6987 1.0395
H -0.3751 -3.5206 0.6868
H -3.3877 -3.6841 0.1392
H -2.1585 -0.2134 0.8341

CCC(C)(C)C[Si](C)(C)[C@H]1CCC[C@@H](F)C1, C14H29FSi:

Frequencies (harmonic, cm-1): 23, 41, 52, 74, 96, 100, 146, 152, 164, 176, 186, 187, 194, 221, 224, 237, 264, 270, 291, 295, 318, 347, 356, 367, 400, 402, 447, 453, 479, 488, 518, 627, 680, 698, 703, 737, 763, 773, 795, 814, 818, 838, 862, 870, 886, 895, 918, 950, 952, 981, 985, 1010, 1025, 1050, 1054, 1060, 1085, 1087, 1106, 1135, 1142, 1163, 1188, 1201, 1243, 1251, 1275, 1284, 1286, 1292, 1297, 1299, 1313, 1341, 1343, 1352, 1374, 1377, 1380, 1399, 1402, 1413, 1415, 1419, 1447, 1460, 1465, 1471, 1473, 1485, 1488, 1490, 1492, 1496, 1502, 1510, 1511, 1513, 1514, 1521, 2967, 2984, 3010, 3011, 3021, 3021, 3023, 3026, 3027, 3031, 3032, 3034, 3040, 3042, 3050, 3071, 3079, 3084, 3096, 3096, 3100, 3101, 3105, 3106, 3113, 3113, 3116, 3118, 3125
Zero-point energy: 1065.6 kJ/mol
Entropy at 298.15 K (vibrations below 60 cm^-1 counted as 60): 606.2 J/(mol K)
Rotational constants (GHz): 0.696, 0.245, 0.208

45
C14H29FSi
H -2.7120 0.7637 0.7313
C 1.0928 1.2194 1.9086
C 0.1418 -3.6725 0.9548
H 1.4463 0.0590 -1.7334
H 0.3484 -5.1366 -0.6168
Si -0.2233 0.6099 0.7233
H 0.2859 -3.4829 -1.2059
H 2.0920 0.9430 1.5676
C -0.0035 1.4855 -0.9365
H -0.5433 -1.0963 3.1327
H -0.3446 -2.8208 3.4329
H -0.8089 1.1084 -1.5841
C 1.3264 3.3120 -2.8518
H 1.0602 2.3068 1.9981
H 1.2220 -3.5902 1.1083
H 2.1670 1.4788 -0.9794
C 1.3356 1.1367 -1.6039
C -1.9076 1.0723 1.4007
H -2.3739 -2.6206 0.2704
C -0.4940 -2.3216 1.3311
H 1.0154 -1.8706 2.8280
H 0.7062 1.4108 -3.6385
C -0.1598 3.0091 -0.8439
F 2.7027 1.4983 -3.5066
H 0.9575 0.8021 2.9064
C 1.4586 1.8105 -2.9527
H 1.0726 -1.3604 0.2080
H -0.8261 3.3550 -2.8570
H -1.1301 3.2659 -0.4147
H 0.6017 3.4105 -0.1667
H -0.2147 -4.4221 1.6678
H -1.1863 -4.2828 -0.6584
C -0.0075 3.6784 -2.2073
C -0.0071 -1.2287 0.3604
H 2.1517 3.6868 -2.2411
H -2.4950 -1.5306 1.6464
H -2.0927 0.6233 2.3770
C -0.0658 -2.0050 2.7634
C -2.0174 -2.4397 1.2847
H -2.3528 -3.2668 1.9134
H -1.9723 2.1550 1.5238
H 1.4213 3.7555 -3.8430
H -0.4577 -1.4042 -0.6232
H -0.0885 4.7619 -2.1127
C -0.1211 -4.1661 -0.4615